Reaction energies (computed, gas phase, 298.15 K, from a machine-learned potential, ±0.6 kcal/mol):

reaction	type	heat of reaction (kcal/mol)	Gibbs energy of reaction (kcal/mol)	log10 K
CNC(=O)NC(C)C + O (water) ⇌ CC(C)NC(=O)O + CN (methylamine)	reverse of the condensation of the acid with methylamine	3.2	2.2	-1.6
CC (ethane) + CCNC(=O)O ⇌ CC(C)NC(=O)O + C (methane)	reverse of the exchange of groups with methane	-5.5	-4.4	3.3
COC(=O)NC(C)C + O (water) ⇌ CC(C)NC(=O)O + CO (methanol)	reverse of the esterification with methanol	4.1	3.0	-2.2
CC(CCl)NC(=O)O + Cl (hydrogen chloride) ⇌ CC(C)NC(=O)O + ClCl (chlorine)	reverse of the chlorination of a saturated carbon	28.8	28.0	-20.5
CC(C)(Cl)NC(=O)O + Cl (hydrogen chloride) ⇌ CC(C)NC(=O)O + ClCl (chlorine)	reverse of the chlorination of a saturated carbon	30.8	29.5	-21.6
CC(C)N + O=C(O)O ⇌ CC(C)NC(=O)O + O (water)	reverse of the hydrolysis of the C(=O)-N bond	-9.0	-8.7	6.4